# Conformers, calculated (gas phase, atoms numbered as in the SMILES, hydrogens last, ±0.4 kJ/mol)

## C[C@@H](Br)C(=O)O

conformer: shape | energy above the lowest (kJ/mol)
1: C1-C2-C4-O5 -20°; C2-C4-O6-H11 178° | 0.00
2: C1-C2-C4-O5 36°; C2-C4-O6-H11 9° | 11.36

## O=C(O)CCOC(=O)O

1: O1-C2-O3-H10 0°; O1-C2-C4-C5 20°; C2-C4-C5-O6 70°; C4-C5-O6-C7 -176°; C5-O6-C7-O8 -2° | 0.00
2: O1-C2-O3-H10 1°; O1-C2-C4-C5 29°; C2-C4-C5-O6 68°; C4-C5-O6-C7 80°; C5-O6-C7-O8 1° | 0.22
3: O1-C2-O3-H10 0°; O1-C2-C4-C5 0°; C2-C4-C5-O6 -179°; C4-C5-O6-C7 180°; C5-O6-C7-O8 0° | 1.28
4: O1-C2-O3-H10 -1°; O1-C2-C4-C5 126°; C2-C4-C5-O6 -56°; C4-C5-O6-C7 -80°; C5-O6-C7-O8 -1° | 2.08
5: O1-C2-O3-H10 -1°; O1-C2-C4-C5 139°; C2-C4-C5-O6 -61°; C4-C5-O6-C7 179°; C5-O6-C7-O8 1° | 3.10